# Isomers of C20H25NO2S (calculated, gas phase, 298.15 K, ±0.015 eV)

isomer: relative enthalpy (eV)
O=S(=O)(c1cc[nH]c1)c1ccccc1C[C@H]1CCCC[C@H]2CC[C@@H]21: 0.000
O=S(=O)(c1cc[nH]c1)c1ccccc1C[C@H]1CCCC[C@@H]2CC[C@@H]21: 0.004
O=S(=O)(c1cc[nH]c1)c1ccccc1C[C@H]1CCCC[C@@H]2CC[C@H]21: 0.089
O=S(=O)(c1cc[nH]c1)c1ccccc1C[C@H]1CCCC[C@H]2CC[C@H]21: 0.106